Reaction thermochemistry, calculated (isolated molecules, 298.15 K, from a machine-learned potential, ±0.03 eV):

reaction: type | heat of reaction (eV)
C=Cc1cscc1Cl + bromine, BrBr → Clc1cscc1C(Br)CBr: addition of bromine to the C=C bond | -1.127
O=C(NCC1CC1)c1cccc([N+](=O)[O-])c1 + nitric acid, O[N+](=O)[O-] → O=C(NCC1CC1)c1cc([N+](=O)[O-])cc([N+](=O)[O-])c1 + water, O: nitration of the aromatic ring with nitric acid | -1.152
NC(=O)c1cccc(NC(=O)CC(=O)O)c1 + methane, C → CC(=O)Nc1cccc(C(N)=O)c1 + acetic acid, CC(=O)O: exchange of groups with methane | 0.102
Cc1nnno1 + chlorine, ClCl → ClCc1nnno1 + hydrogen chloride, Cl: chlorination of a saturated carbon | -0.917
CC(C)(CCl)C1CC(C#N)C(Br)S1 + methane, C → CC(C)CCl + CC1CC(C#N)C(Br)S1: exchange of groups with methane | 0.188
CC(=O)c1ccc(Cc2ccccc2)s1 + chlorine, ClCl → CC(=O)c1ccc(Cc2cccc(Cl)c2)s1 + hydrogen chloride, Cl: chlorination of the aromatic ring | -1.274
CC(=O)CC1NC(=O)C1c1ccccc1 + hydroxylamine, NO → CC(CC1NC(=O)C1c1ccccc1)=NO + water, O: oxime formation | -0.426
C#CCC=COC[SiH3] + bromine, BrBr → C#CCC(Br)C(Br)OC[SiH3]: addition of bromine to the C=C bond | -1.235
Cc1ccc(C2=CC3C=CCC2C3)cc1 + bromine, BrBr → Cc1ccc(C2(Br)C3CC=CC(C3)C2Br)cc1: addition of bromine to the C=C bond | -0.980
CC(C)Oc1ccccn1 + chlorine, ClCl → CC(CCl)Oc1ccccn1 + hydrogen chloride, Cl: chlorination of a saturated carbon | -1.207
CSC1=CC(Br)C1 + water, O → CSC1(O)CC(Br)C1: addition of water to the C=C bond | -0.600